Bonds broken and formed, calculated (gas phase, 298.15 K, bond dissociation enthalpies in kcal/mol, machine-learned potential, ±0.6 kcal/mol)

CC(=O)OCC(=O)Cc1ccccc1 + chlorine (ClCl) → chloromethylbenzene (ClCc1ccccc1) + CC(=O)OCC(=O)Cl
Broken: C-C in CC(=O)OCC(=O)Cc1ccccc1 72.5, Cl-Cl in chlorine (ClCl) 57.8
Formed: C-Cl in chloromethylbenzene (ClCc1ccccc1) 71.6, C-Cl in CC(=O)OCC(=O)Cl 84.2
ΔH = 130.3 - 155.8 = -25.5 kcal/mol